## Bond dissociation enthalpies (computed, isolated molecules, 298.15 K, some bonds left out, machine-learned potential, ±0.5 kcal/mol)

### CSC1CC1=O

bond: radicals formed, bond dissociation enthalpy (kcal/mol)
- C-S: [CH3] + O=C1CC1[S], 69.4
- C-H: [CH2]SC1CC1=O + [H], 94.9
- C-H: CS[C]1CC1=O + [H], 88.3

### COOCC(=O)CCN

- C-O: [CH3] + NCCC(=O)CO[O], 68.8
- O-O: C[O] + NCCC(=O)C[O], 38.5
- C-O: CO[O] + [CH2]C(=O)CCN, 61.9
- C-C: COOC[C]=O + [CH2]CN, 86.2
- C-C: [CH2]C(=O)COOC + [CH2]N, 77.7
- C-N: [CH2]CC(=O)COOC + [NH2], 86.8
- C-H: COOCC(=O)[CH]CN + [H], 94.1
- C-H: COOCC(=O)C[CH]N + [H], 92.4
- N-H: COOCC(=O)CC[NH] + [H], 100.9

### CC(=O)CC1C=C(C(C)(C)C)C1

- C-C: [CH3] + CC(C)(C)C1=CC(C[C]=O)C1, 84.1
- C-C: C[C]=O + [CH2]C1C=C(C(C)(C)C)C1, 83.3
- C-C: [CH2]C(C)=O + CC(C)(C)C1=C[CH]C1, 76.6
- C-C: CC(=O)CC1C=[C]C1 + C[C](C)C, 101.6
- C-C: C[C](C)C1=CC(CC(C)=O)C1 + [CH3], 72.7
- C-H: [CH2]C(=O)CC1C=C(C(C)(C)C)C1 + [H], 96.4
- C-H: CC(=O)[CH]C1C=C(C(C)(C)C)C1 + [H], 91.5
- C-H: CC(=O)C[C]1C=C(C(C)(C)C)C1 + [H], 90.5
- C-H: CC(=O)CC1[C]=C(C(C)(C)C)C1 + [H], 111.2
- C-H: [CH2]C(C)(C)C1=CC(CC(C)=O)C1 + [H], 102.4
- C-H: CC(=O)CC1[CH]C(C(C)(C)C)=C1 + [H], 91.9

### NNc1cccnc1Cl

- N-N: [NH2] + [NH]c1cccnc1Cl, 54.8
- C-N: [NH]N + Clc1[c]cccn1, 86.8
- C-Cl: NNc1[c]nccc1 + [Cl], 93.0
- N-H: [NH]Nc1cccnc1Cl + [H], 79.7
- N-H: N[N]c1cccnc1Cl + [H], 78.7
- C-H: NNc1[c]ccnc1Cl + [H], 112.9
- C-H: NNc1c[c]cnc1Cl + [H], 113.5
- C-H: NNc1cc[c]nc1Cl + [H], 109.5

### CC(C)(C)CS(=O)(=O)NCF

- C-C: [CH3] + C[C](C)CS(=O)(=O)NCF, 83.9
- C-C: C[C](C)C + [CH2]S(=O)(=O)NCF, 88.4
- C-S: [CH2]C(C)(C)C + O=[S](=O)NCF, 75.5
- N-S: CC(C)(C)C[S](=O)=O + [NH]CF, 74.1
- C-N: CC(C)(C)CS([NH])(=O)=O + [CH2]F, 95.0
- C-F: [CH2]NS(=O)(=O)CC(C)(C)C + [F], 112.5
- C-H: [CH2]C(C)(C)CS(=O)(=O)NCF + [H], 102.9
- C-H: CC(C)(C)[CH]S(=O)(=O)NCF + [H], 99.3
- N-H: CC(C)(C)CS(=O)(=O)[N]CF + [H], 105.0
- C-H: CC(C)(C)CS(=O)(=O)N[CH]F + [H], 100.5

### NC(=O)c1cccc(C(=O)OCCO)c1

- C-N: [NH2] + O=[C]c1cccc(C(=O)OCCO)c1, 98.9
- C-C: N[C]=O + O=C(OCCO)c1c[c]ccc1, 100.8
- C-C: NC(=O)c1c[c]ccc1 + O=[C]OCCO, 108.2
- C-O: NC(=O)c1cccc([C]=O)c1 + [O]CCO, 100.7
- C-O: NC(=O)c1cccc(C([O])=O)c1 + [CH2]CO, 91.0
- C-C: [CH2]OC(=O)c1cccc(C(N)=O)c1 + [CH2]O, 87.4
- C-O: [CH2]COC(=O)c1cccc(C(N)=O)c1 + [OH], 95.6
- N-H: [NH]C(=O)c1cccc(C(=O)OCCO)c1 + [H], 111.1
- C-H: NC(=O)c1[c]ccc(C(=O)OCCO)c1 + [H], 111.5
- C-H: NC(=O)c1c[c]cc(C(=O)OCCO)c1 + [H], 113.3
- C-H: NC(=O)c1cc[c]c(C(=O)OCCO)c1 + [H], 113.8
- C-H: NC(=O)c1cccc(C(=O)O[CH]CO)c1 + [H], 99.5
- C-H: NC(=O)c1cccc(C(=O)OC[CH]O)c1 + [H], 91.2
- O-H: NC(=O)c1cccc(C(=O)OCC[O])c1 + [H], 106.7
- C-H: NC(=O)c1[c]c(C(=O)OCCO)ccc1 + [H], 112.0

### O=[N+]([O-])c1cccc(C2CC2)n1

- C-C: O=[N+]([O-])c1ccc[c]n1 + [CH]1CC1, 113.5
- C-H: O=[N+]([O-])c1[c]ccc(C2CC2)n1 + [H], 115.8
- C-H: O=[N+]([O-])c1c[c]cc(C2CC2)n1 + [H], 113.0
- C-H: O=[N+]([O-])c1cc[c]c(C2CC2)n1 + [H], 114.0
- C-H: O=[N+]([O-])c1cccc([C]2CC2)n1 + [H], 101.7
- C-H: O=[N+]([O-])c1cccc(C2[CH]C2)n1 + [H], 109.2
- C-N: O=[N+][O-] + [c]1cccc(C2CC2)n1, 68.9

### FC(F)(F)c1cc(Br)ccn1

- C-F: [F] + F[C](F)c1cc(Br)ccn1, 118.6
- C-C: F[C](F)F + Brc1c[c]ncc1, 103.6
- C-Br: FC(F)(F)c1c[c]ccn1 + [Br], 81.0
- C-H: FC(F)(F)c1[c]c(Br)ccn1 + [H], 115.8
- C-H: FC(F)(F)c1cc(Br)[c]cn1 + [H], 115.2
- C-H: FC(F)(F)c1cc(Br)c[c]n1 + [H], 108.5